## Geometry, calculated (gas phase, Å, at the energy minimum)

26
C11H10FNO2S
C -0.04 1.07 -0.58
H -2.14 1.39 -0.28
H -2.45 -3.41 2.26
S -1.49 -1.29 1.91
H 1.58 1.52 -3.54
C 1.27 -1.35 1.80
C -1.32 1.41 -0.99
H 2.01 0.87 -1.19
C -1.57 1.79 -2.31
O 1.55 -2.45 2.19
H -0.53 1.12 1.49
F -0.74 2.18 -4.47
C -1.54 -3.09 1.77
C 0.04 -0.92 1.03
H -0.68 -3.53 2.26
H -1.57 -3.38 0.72
O 2.12 2.00 1.38
H -2.56 2.06 -2.65
H 2.95 -0.25 2.44
N 2.06 -0.22 1.97
C 1.56 0.93 1.40
C -0.51 1.81 -3.20
H 0.03 -1.44 0.07
C 1.01 1.11 -1.50
C 0.78 1.48 -2.82
C 0.18 0.60 0.84

Structure: CS[C@@H]1C(=O)NC(=O)[C@H]1c1ccc(F)cc1

16
C6H5F3S2
C -0.37 -0.10 0.35
H -0.50 -1.74 1.72
H -0.35 -1.66 -1.15
H -0.31 3.54 -2.48
C 0.05 -0.80 1.60
C -0.51 -0.63 -0.90
C -0.88 0.37 -1.84
H -0.15 -0.19 2.48
F 1.79 -2.05 0.63
C 1.52 -1.14 1.60
S -0.69 1.59 0.37
C -1.01 1.63 -1.33
F 1.86 -1.71 2.79
F -1.07 0.08 -3.12
S -1.53 3.08 -2.16
H 2.17 -0.27 1.44

Structure: Fc1cc(CC(F)F)sc1S

22
C7H10O5
O -0.85 0.31 2.70
O 0.89 -1.71 -1.84
H -1.57 0.47 -0.53
H 2.62 -3.00 -1.16
C 2.29 0.17 -1.28
H 2.82 0.45 -2.20
C -2.98 0.02 1.73
C 1.93 -1.29 -1.41
H 0.99 0.86 1.08
H -3.19 -0.86 1.11
C 0.38 0.80 0.19
H 1.41 2.09 -1.11
C -1.50 0.29 1.67
O 0.20 0.96 -2.23
O 2.92 -2.10 -1.01
H -3.50 0.87 1.27
O -3.41 -0.18 3.04
C 1.06 1.06 -1.12
H -2.62 -0.08 3.59
H 0.03 0.02 -2.36
H 2.99 0.30 -0.45
C -0.92 0.52 0.33

Structure: O=C(O)C[C@@H](O)/C=C/C(=O)CO

24
C8H14OSi
H -2.81 0.53 -0.08
C -2.47 -0.18 -0.84
H 2.52 -0.50 3.94
C -0.13 -1.04 -2.64
H -0.23 -2.07 -2.28
C 0.05 -0.24 1.48
C 2.24 -0.05 1.28
C -0.56 1.91 -2.02
C 1.28 -0.28 2.21
H 3.31 0.01 1.34
H 0.48 2.15 -2.24
H 0.96 0.25 4.26
Si -0.71 0.18 -1.36
O 1.70 0.12 0.04
H -2.56 -1.18 -0.43
C 1.47 -0.51 3.67
H 0.92 -0.87 -2.88
H -0.92 2.65 -1.30
H -0.94 -0.38 1.89
H -3.15 -0.10 -1.69
H -0.71 -0.95 -3.56
C 0.34 0.00 0.17
H 1.06 -1.48 3.97
H -1.13 2.03 -2.94

Structure: Cc1coc([Si](C)(C)C)c1

12
C2H6BNO2
B 0.05 0.68 -0.08
N -0.54 -0.85 -2.02
C -0.20 -0.76 -0.60
H 0.68 -1.36 -0.30
O -0.56 1.11 2.31
C 0.44 0.87 1.44
H -0.15 1.21 3.18
H 0.07 1.63 -0.78
H 0.15 -0.36 -2.58
O 1.60 0.82 1.78
H -1.02 -1.18 -0.01
H -0.54 -1.81 -2.33

Structure: NCBC(=O)O

49
C18H27N3O
H -3.10 0.09 2.10
H -1.65 -1.91 -2.00
H -1.81 0.07 -4.49
C 5.54 2.44 -1.26
H -1.81 -0.64 3.05
H 6.40 2.60 -1.88
H 2.44 1.88 0.97
H -2.67 -1.52 0.26
H -2.87 -3.16 5.37
H -3.57 -0.85 4.81
H 4.16 2.63 -2.89
C -0.18 -0.72 -3.23
H -0.15 1.89 -1.61
C -3.57 -3.04 4.54
H -0.04 -1.51 -3.95
H -5.17 -1.48 4.35
H 0.25 -1.82 -0.58
C -3.54 -1.85 2.85
H 1.94 2.20 -2.64
C 0.76 1.57 -1.11
H 6.68 2.20 0.55
H -0.14 -0.13 1.25
H -0.79 1.36 -3.82
C 4.27 2.46 -1.82
H -4.34 -3.81 4.60
O -2.89 -3.08 3.26
C 4.57 2.02 0.89
N 1.10 -0.23 -2.74
C -1.20 0.37 -3.64
H 1.81 -0.94 -2.88
C -2.57 -0.85 2.29
C 3.29 2.03 0.33
C -4.10 -1.63 4.26
H -1.39 0.61 0.25
C 5.70 2.22 0.11
N -1.88 0.23 -2.32
C -1.09 -0.98 -2.00
C -0.18 -0.83 -0.78
H -4.32 -2.08 2.11
N 1.87 2.34 -1.64
H 4.67 1.85 1.95
H 1.91 -0.19 -0.81
C 0.97 0.07 -1.30
C 3.13 2.26 -1.04
C -0.89 -0.34 0.47
H -2.88 0.06 -2.39
C -1.90 -1.33 1.01
H -1.42 -2.29 1.21
H 0.64 1.81 -0.05

Structure: c1ccc(NC[C@@H]2N[C@@H]3CN[C@@H]3[C@@H]2CCC[C@@H]2CCO2)cc1